**Calculated bonds broken and formed (gas phase, 298.15 K, bond dissociation enthalpies in kJ/mol, machine-learned potential, ±2 kJ/mol)**

CC(=O)C=CCC(N)=O + S (hydrogen sulfide) -> NC(=O)CC=CS + CC=O (acetaldehyde)
Broken: C-C in CC(=O)C=CCC(N)=O 410.7, S-H in S (hydrogen sulfide) 380.5
Formed: C-S in NC(=O)CC=CS 367.0, C-H in CC=O (acetaldehyde) 372.9
ΔH = 791.2 - 739.9 = 51.3 kJ/mol